Distorted molecules: calculated positions (Å) and forces (kJ/mol/Å, ±0.9); atoms in the order of the SMILES, hydrogens last

# C[S@](=O)[C@@H]1NC(=O)[C@H]1C1CCC1

Energy above the relaxed shape: 52.5 kJ/mol

Positions:
C1 0.050 0.515 3.231
S2 -1.588 0.678 2.576
O3 -2.183 -0.685 2.629
C4 -1.042 0.901 0.818
N5 -2.139 0.941 -0.075
C6 -1.778 -0.158 -0.748
O7 -2.325 -0.754 -1.698
C8 -0.618 -0.406 0.114
C9 0.812 -0.384 -0.539
C10 1.071 0.653 -1.633
C11 1.831 -0.445 -2.432
C12 1.084 -1.481 -1.581
H13 0.628 1.419 3.115
H14 0.574 -0.359 2.765
H15 -0.039 0.281 4.307
H16 -0.348 1.725 0.806
H17 -2.939 1.628 -0.163
H18 -0.698 -1.253 0.793
H19 1.547 -0.395 0.238
H20 0.171 0.949 -2.152
H21 1.591 1.587 -1.332
H22 1.726 -0.432 -3.467
H23 2.897 -0.463 -2.138
H24 0.135 -1.771 -2.124
H25 1.555 -2.372 -1.270

Forces:
C1 82.5 -118.5 55.6
S2 -23.7 -56.4 -57.1
O3 -2.8 34.6 11.5
C4 33.2 -15.8 138.8
N5 -220.8 268.8 -9.0
C6 -284.3 -270.5 -350.9
O7 142.6 140.8 188.2
C8 308.0 2.8 81.0
C9 -228.8 -40.8 -15.9
C10 88.8 78.2 16.9
C11 97.4 39.3 222.7
C12 -187.5 24.3 -125.9
H13 11.6 31.5 -11.0
H14 -51.0 74.9 17.0
H15 -10.8 21.3 -48.2
H16 28.7 43.7 -16.3
H17 141.1 -136.5 0.9
H18 -32.7 -17.5 -18.5
H19 54.2 16.0 43.8
H20 -36.7 -8.6 -8.6
H21 -9.5 -57.7 -26.1
H22 -14.5 -16.6 -162.3
H23 -37.3 18.7 -34.0
H24 78.7 33.4 75.2
H25 73.7 -89.3 32.2

# CSCOC(=N)Cc1ccc(Cl)cc1

Energy above the relaxed shape: 390.4 kJ/mol

Positions:
C1 3.079 1.468 3.697
S2 3.478 -0.156 3.135
C3 2.870 -0.122 1.407
O4 1.334 -0.313 1.491
C5 0.715 -0.174 0.296
N6 1.237 -0.212 -0.789
C7 -0.620 -0.352 0.475
C8 -1.523 -0.302 -0.692
C9 -1.751 -1.618 -1.318
C10 -2.451 -1.824 -2.438
C11 -2.815 -0.581 -3.133
Cl12 -3.727 -0.645 -4.586
C13 -2.685 0.701 -2.602
C14 -2.004 0.790 -1.369
H15 3.506 2.143 2.975
H16 1.892 1.624 3.708
H17 3.316 1.617 4.683
H18 3.085 0.701 0.956
H19 3.120 -1.084 0.950
H20 0.654 -0.331 -1.504
H21 -0.982 0.748 1.182
H22 -0.983 -0.998 1.108
H23 -1.476 -2.439 -0.602
H24 -2.944 -2.626 -2.957
H25 -2.889 1.610 -3.222
H26 -1.602 1.732 -1.124

Forces:
C1 -404.5 25.8 -240.4
S2 8.5 -107.1 -87.1
C3 -340.6 -617.6 429.5
O4 230.7 170.4 -7.6
C5 177.7 -188.8 306.9
N6 636.6 91.4 -85.8
C7 -599.8 760.0 48.5
C8 -28.9 -249.5 -252.9
C9 64.1 -10.9 398.4
C10 -166.0 330.9 -280.5
C11 -59.2 11.5 106.4
Cl12 -11.8 -49.0 -58.2
C13 100.0 -62.4 -34.0
C14 65.3 2.1 -65.9
H15 18.9 68.8 30.1
H16 233.4 -32.8 -31.3
H17 124.0 28.1 206.2
H18 125.3 473.3 -297.6
H19 77.4 69.6 -10.7
H20 -278.9 -17.8 -331.9
H21 93.6 -268.2 -172.4
H22 -101.6 -383.2 336.3
H23 -15.1 42.4 -115.8
H24 71.1 -101.5 53.4
H25 -5.9 -103.0 79.8
H26 -14.3 117.6 76.5